## Heats of reaction, calculated (gas phase, 298.15 K, ±0.03 eV)

| reaction | type | ΔH (eV) |
| --- | --- | --- |
| C=Cc1ccc(C(N)=O)nc1 + C=CC=C ⇌ NC(=O)c1ccc(C2CC=CCC2)cn1 | Diels-Alder reaction with 1,3-butadiene | -1.627 |